# Tautomers (computed, isolated molecules, 298.15 K, machine-learned potential, ±0.5 kcal/mol)

| tautomer A | tautomer B | ΔH (A to B) (kcal/mol) | ΔG (A to B) (kcal/mol) |
| --- | --- | --- | --- |
| Sc1cc(Cl)ccc1Cl | S=C1C=C(Cl)C=CC1Cl | 27.2 | 27.3 |
| CC(=O)OC1C=CNC=C1 | C=C(O)OC1C=CNC=C1 | 26.3 | 27.0 |
| NC(=O)c1ccnc(C2CC2)n1 | N=C(O)c1ccnc(C2CC2)n1 | 11.9 | 12.4 |
| C[Si](C)(C)C1CC1[N+](=O)[O-] | C[Si](C)(C)C1CC1=[N+]([O-])O | 27.8 | 27.4 |
| C=CC1CC(S(C)(=O)=O)OC1=O | C=CC1=C(O)OC(S(C)(=O)=O)C1 | 18.7 | 18.4 |
| Cc1ncc(S)cn1 | CC1=NCC(=S)C=N1 | 25.7 | 26.9 |
| Cc1ncc(S)cn1 | C=C1N=CC(=S)CN1 | 32.4 | 34.1 |
| Cc1ncc(S)cn1 | C=C1N=CC(S)=CN1 | 23.0 | 24.2 |
| CC(=O)OCN(C=O)CN | C=C(O)OCN(C=O)CN | 27.0 | 28.1 |
| COc1ccc(C(N)COC(C)=O)cc1 | C=C(O)OCC(N)c1ccc(OC)cc1 | 25.6 | 27.2 |